Calculated positions (nm) and forces (kJ/mol/nm, ±9), one bond to hydrogen stretched or pressed. Atoms in the order of the SMILES, hydrogens last

molecule,bond,relaxed length (nm),length (nm),"force on H, away from its neighbour (kJ/mol/nm)",energy above the relaxed shape (kJ/mol)
S=C(Nc1ccccc1)Nc1cccs1,C6–H18,0.1079,0.0950,6507,37.2
O=CCSSCCCO,C7–H15,0.1092,0.1310,-3778,50.7
C=C/C=C\N[C@H](C=C)[C@@H]1CO1,C10–H24,0.1081,0.0994,3754,15.0
C=C[C@H]1C=CCC[C@H]1COC,C9–H24,0.1099,0.1208,-2369,14.5
CC(=O)Cc1cccc(COC(F)(F)F)c1,C8–H24,0.1081,0.1405,-4633,101.2
CP(C)CC(=O)SC[N+](=O)[O-],C8–H21,0.1088,0.1196,-2582,15.5

# S=C(Nc1ccccc1)Nc1cccs1

25
positions, forces
S 0.2033 0.1875 -0.1706 8 8 -9
C 0.1221 0.1327 -0.0369 -8 -2 3
N 0.0423 0.0239 -0.0290 13 11 17
C 0.0040 -0.0653 -0.1316 -16 4 6
C -0.1273 -0.1120 -0.1295 121 8 -36
C -0.1700 -0.2044 -0.2240 5931 2082 -115
C -0.0821 -0.2498 -0.3215 92 44 6
C 0.0489 -0.2031 -0.3229 34 -13 -36
C 0.0931 -0.1116 -0.2280 13 -12 -2
N 0.1333 0.2015 0.0818 12 19 6
C 0.0550 0.1789 0.1959 13 -6 -19
C 0.0779 0.0879 0.2954 4 -14 7
C -0.0241 0.0884 0.3941 6 -14 17
C -0.1223 0.1796 0.3675 -16 19 0
S -0.0932 0.2646 0.2220 -8 6 2
H -0.0073 0.0124 0.0582 -3 4 0
H -0.1957 -0.0751 -0.0543 -18 2 10
H -0.2597 -0.2357 -0.2218 -6143 -2141 141
H -0.1153 -0.3209 -0.3957 -2 -4 2
H 0.1182 -0.2387 -0.3979 -8 10 13
H 0.1948 -0.0760 -0.2287 -16 1 -2
H 0.1846 0.2877 0.0728 -10 -14 -1
H 0.1653 0.0244 0.2967 -5 6 0
H -0.0241 0.0251 0.4814 -1 -2 0
H -0.2095 0.2020 0.4266 7 -4 -5

# O=CCSSCCCO

19
positions, forces
O -0.1247 0.0163 0.1552 17 42 63
C -0.0427 0.1025 0.1777 -33 -26 -18
C -0.0562 0.2441 0.1310 -13 12 -18
S 0.0776 0.2788 0.0121 3 -8 -6
S 0.0221 0.1735 -0.1523 23 17 -5
C 0.0851 0.0047 -0.1219 -212 57 131
C -0.0253 -0.0998 -0.1313 -2597 1083 1459
C 0.0162 -0.2300 -0.0645 -170 108 129
O 0.0451 -0.2126 0.0731 74 -57 -32
H 0.0513 0.0787 0.2301 14 -3 10
H -0.0382 0.3131 0.2137 1 3 8
H -0.1534 0.2621 0.0858 16 -8 8
H 0.1644 -0.0149 -0.1938 -17 -30 -31
H 0.1292 0.0047 -0.0225 1 2 4
H -0.1332 -0.0546 -0.0724 3095 -1308 -1727
H -0.0513 -0.1188 -0.2355 -152 59 63
H 0.1075 -0.2692 -0.1095 9 34 -19
H -0.0624 -0.3047 -0.0785 -6 -8 -8
H -0.0292 -0.1666 0.1137 -49 30 -12

# C=C/C=C\N[C@H](C=C)[C@@H]1CO1

24
positions, forces
C 0.2740 -0.0363 -0.3440 16 -10 -26
C 0.1951 -0.0203 -0.2367 -7 1 -6
C 0.0767 -0.0995 -0.2108 -5 32 45
C -0.0068 -0.0831 -0.1063 7 -9 -27
N 0.0019 0.0149 -0.0085 26 23 -22
C -0.0514 -0.0161 0.1230 -10 -26 11
C -0.1996 -0.0386 0.1174 1 32 -4
C -0.2602 -0.1455 0.1684 -31 -25 5
C -0.0229 0.1001 0.2157 60 47 57
C -0.0244 0.2386 0.1696 628 -665 3512
O 0.0998 0.1700 0.1941 -5 -55 20
H 0.2518 -0.1115 -0.4187 7 19 18
H 0.3615 0.0252 -0.3592 -16 -13 5
H 0.2216 0.0571 -0.1654 -4 -1 5
H 0.0524 -0.1773 -0.2818 -8 -16 -17
H -0.0932 -0.1474 -0.0965 -1 -2 1
H 0.0920 0.0600 -0.0012 -15 -10 7
H -0.0040 -0.1054 0.1661 -4 14 0
H -0.2570 0.0402 0.0698 6 -11 2
H -0.3677 -0.1564 0.1650 19 2 0
H -0.2035 -0.2252 0.2148 3 1 1
H -0.0451 0.0803 0.3199 4 -5 -11
H -0.0464 0.3176 0.2402 3 -27 48
H -0.0428 0.2573 0.0737 -678 703 -3625

# C=C[C@H]1C=CCC[C@H]1COC

27
positions, forces
C -0.2602 -0.0179 0.0851 -1 17 4
C -0.1772 0.0062 -0.0164 -6 -15 -26
C -0.0557 0.0954 -0.0111 -12 -15 30
C -0.0598 0.1913 0.1046 9 1 19
C 0.0201 0.1832 0.2113 -23 8 -14
C 0.1220 0.0748 0.2302 -12 8 16
C 0.1012 -0.0394 0.1315 -5 1 -6
C 0.0759 0.0148 -0.0086 -105 -69 31
C 0.0779 -0.0972 -0.1101 -1412 -1413 410
O 0.0483 -0.0456 -0.2380 -15 -113 156
C 0.0478 -0.1470 -0.3356 3 -9 -40
H -0.2457 0.0281 0.1819 1 3 6
H -0.3449 -0.0840 0.0731 -4 -3 -3
H -0.1955 -0.0415 -0.1121 4 12 9
H -0.0559 0.1535 -0.1036 2 12 -12
H -0.1331 0.2709 0.0991 4 -3 0
H 0.0121 0.2584 0.2889 4 -6 -8
H 0.1172 0.0377 0.3328 6 -2 -8
H 0.2222 0.1170 0.2180 17 3 -2
H 0.0147 -0.0989 0.1621 7 1 -7
H 0.1879 -0.1057 0.1316 4 -8 -1
H 0.1564 0.0845 -0.0341 18 -6 -21
H 0.1769 -0.1447 -0.1109 -88 -77 9
H -0.0026 -0.1822 -0.0803 1603 1650 -568
H 0.1449 -0.1973 -0.3411 1 4 7
H 0.0264 -0.1003 -0.4313 -1 8 3
H -0.0290 -0.2221 -0.3141 3 10 19

# CC(=O)Cc1cccc(COC(F)(F)F)c1

27
positions, forces
C 0.1292 -0.0884 -0.3429 -14 5 -18
C 0.1306 -0.1827 -0.2256 24 3 8
O 0.0632 -0.2831 -0.2221 -16 -9 -1
C 0.2189 -0.1437 -0.1083 -33 23 17
C 0.1503 -0.0371 -0.0261 15 -40 -34
C 0.2052 0.0898 -0.0114 -61 -73 9
C 0.1390 0.1872 0.0630 -92 338 172
C 0.0176 0.1584 0.1234 -1860 2767 2105
C -0.0388 0.0316 0.1089 -249 231 215
C -0.1682 -0.0019 0.1762 -65 30 28
O -0.2625 0.1029 0.1456 -9 -52 -9
C -0.3749 0.1002 0.2180 59 -14 -13
F -0.3522 0.1187 0.3488 -8 5 5
F -0.4404 -0.0159 0.2072 -15 -18 1
F -0.4540 0.1970 0.1758 -22 18 2
C 0.0273 -0.0649 0.0340 96 55 -26
H 0.0514 -0.1171 -0.4129 14 5 7
H 0.1134 0.0139 -0.3085 1 1 -1
H 0.2263 -0.0914 -0.3926 -6 -2 4
H 0.3146 -0.1059 -0.1442 11 1 -8
H 0.2358 -0.2331 -0.0486 11 -16 7
H 0.3001 0.1127 -0.0579 5 17 1
H 0.1827 0.2855 0.0738 1 -33 -10
H -0.0499 0.2566 0.1979 2215 -3249 -2450
H -0.1557 -0.0069 0.2844 17 8 -12
H -0.2074 -0.0968 0.1403 -1 -1 -8
H -0.0170 -0.1629 0.0210 -18 2 10

# CP(C)CC(=O)SC[N+](=O)[O-]

21
positions, forces
C 0.1989 -0.0964 0.1167 2 -6 -1
P 0.1857 0.0862 0.1205 12 3 11
C 0.0216 0.1042 0.2003 -9 8 19
C 0.1464 0.1231 -0.0587 5 -14 3
C 0.0413 0.0362 -0.1190 16 32 5
O 0.0594 -0.0752 -0.1608 38 -33 -9
S -0.1218 0.1127 -0.1209 -16 -86 -51
C -0.2129 -0.0264 -0.1817 1357 -1232 -1457
N -0.2562 -0.1238 -0.0744 36 -22 -117
O -0.1981 -0.1241 0.0324 26 3 40
O -0.3464 -0.1990 -0.1071 -14 4 17
H 0.2832 -0.1261 0.0545 -6 2 6
H 0.2184 -0.1300 0.2185 -1 -1 0
H 0.1086 -0.1450 0.0798 5 3 -4
H -0.0548 0.0392 0.1579 0 2 -1
H -0.0115 0.2079 0.1942 1 -10 -9
H 0.0343 0.0799 0.3058 1 -1 -7
H 0.1187 0.2284 -0.0645 -6 11 1
H 0.2391 0.1077 -0.1138 -1 -1 -8
H -0.3037 0.0058 -0.2314 32 -41 -43
H -0.1438 -0.0908 -0.2551 -1476 1379 1608